Calculated positions (Å), relaxed positions (Å), forces (eV/Å, ±0.009) and work on the way back, half of force times distance (eV), distorted molecules. Atoms in the order of the SMILES, hydrogens last

NC(=O)/C=C/[C@H](C=O)[C@H]1CO1

atom,x (Å),y (Å),z (Å),x0 (Å),y0 (Å),z0 (Å),Fx (eV/Å),Fy (eV/Å),Fz (eV/Å),work (eV)
N1,-1.57,3.25,0.18,-1.51,3.38,0.16,6.18,19.50,-6.59,1.52
C2,-1.90,2.22,0.55,-1.78,2.10,0.52,0.19,-16.02,1.47,0.95
O3,-2.82,1.78,1.15,-2.79,1.78,1.11,-2.38,-0.24,1.50,-0.07
C4,-0.76,1.20,-0.08,-0.73,1.12,0.13,-0.73,2.49,2.22,0.12
C5,-0.92,0.02,0.39,-0.90,-0.17,0.41,-0.97,-7.04,1.10,0.67
C6,-0.01,-1.26,0.14,0.07,-1.27,0.07,5.18,2.88,-1.50,0.25
C7,0.32,-2.13,1.33,0.24,-2.18,1.27,-3.30,-0.39,-1.01,0.17
O8,1.38,-2.52,1.74,1.31,-2.55,1.69,-0.59,0.47,-0.06,0.02
C9,1.50,-0.76,-0.37,1.40,-0.79,-0.43,-7.19,-3.63,-4.88,0.56
C10,2.18,-1.48,-1.40,2.11,-1.48,-1.50,-4.50,-0.79,-2.48,0.28
O11,1.31,-0.26,-1.81,1.40,-0.26,-1.77,2.33,-0.95,2.46,0.15
H12,-0.57,3.49,-0.35,-0.70,3.62,-0.37,-3.99,-1.21,1.98,0.16
H13,-2.18,4.11,0.30,-2.19,4.08,0.36,0.93,-1.28,0.09,0.02
H14,0.23,1.57,-0.31,0.15,1.47,-0.40,-0.24,0.00,-0.80,0.05
H15,-1.87,-0.39,0.92,-1.82,-0.45,0.92,1.23,1.61,-0.86,-0.02
H16,-0.34,-1.87,-0.73,-0.40,-1.89,-0.71,-0.24,0.35,0.95,0.01
H17,-0.76,-2.44,1.57,-0.70,-2.50,1.75,1.32,-0.75,1.56,0.20
H18,2.04,-0.25,0.24,1.98,-0.21,0.27,3.15,3.67,3.70,0.03
H19,3.19,-1.36,-1.48,3.18,-1.41,-1.56,2.80,0.48,-0.43,-0.01
H20,1.73,-2.34,-1.99,1.66,-2.37,-1.94,0.84,0.88,1.57,0.00

Sum of the work: 5.07 eV. Energy above the relaxed shape: 4.99 eV

C[S@](=O)/C(=C\F)C1CC1

atom,x (Å),y (Å),z (Å),x0 (Å),y0 (Å),z0 (Å),Fx (eV/Å),Fy (eV/Å),Fz (eV/Å),work (eV)
C1,0.21,-1.50,-1.91,0.18,-1.50,-1.87,-2.08,-5.68,3.62,0.10
S2,1.18,-1.68,-0.39,1.12,-1.75,-0.35,-1.02,-4.27,-0.47,0.17
O3,0.35,-2.72,0.40,0.30,-2.64,0.50,1.35,1.83,-0.83,0.00
C4,0.83,-0.16,0.18,0.86,-0.09,0.30,-0.47,5.02,3.23,0.36
C5,1.79,0.81,0.20,1.83,0.81,0.17,0.70,-2.28,-2.03,0.04
F6,2.88,0.54,-0.59,2.95,0.56,-0.53,0.09,0.07,0.15,0.01
C7,-0.40,0.11,1.03,-0.41,0.14,1.02,0.12,1.97,-3.05,0.04
C8,-0.91,1.45,1.36,-0.87,1.51,1.40,3.92,5.70,5.34,0.36
C9,-1.65,0.88,0.38,-1.58,0.77,0.30,0.95,-2.41,-5.28,0.38
H10,0.56,-0.76,-2.40,0.68,-0.74,-2.47,2.99,5.14,-4.03,0.37
H11,-0.74,-1.13,-1.51,-0.83,-1.21,-1.61,-0.13,-1.09,-0.48,0.07
H12,0.31,-2.51,-2.43,0.19,-2.45,-2.39,-0.77,1.61,0.72,0.11
H13,1.96,1.78,0.57,1.82,1.81,0.59,-0.90,0.65,0.78,0.08
H14,-0.58,-0.64,1.66,-0.66,-0.67,1.69,-1.13,-2.80,2.27,0.12
H15,-1.41,1.68,2.34,-1.37,1.61,2.35,0.67,-0.86,-0.68,0.04
H16,-0.19,2.37,1.20,-0.27,2.36,1.12,-1.77,-1.91,-0.22,0.09
H17,-1.38,1.16,-0.64,-1.41,1.12,-0.71,-0.45,-0.09,0.39,-0.01
H18,-2.53,0.37,0.47,-2.56,0.37,0.50,-2.06,-0.58,0.58,0.04

Sum of the work: 2.38 eV. Energy above the relaxed shape: 2.29 eV